**Geometry and vibrations (calculated, isolated molecules, Å, at the energy minimum)**

COc1nnc(C(=O)CNS(=O)(=O)[C@@H]2CO[C@H]3NC[C@@H]3C2)nc1N, C12H18N6O5S

42
COc1nnc(C(=O)CNS(=O)(=O)[C@@H]2CO[C@H]3NC[C@@H]3C2)nc1N
H -2.855 -2.525 1.376
C -2.629 -2.005 2.304
N 1.766 1.312 -4.055
H -2.804 -1.074 4.784
C -5.004 -1.421 3.706
N 5.315 1.903 -3.999
C -1.223 -0.030 3.267
O -2.380 0.638 3.771
N -4.674 -0.133 4.413
C -3.284 -0.390 4.061
O 0.580 -2.369 2.694
H 1.345 2.879 -6.119
H -0.521 0.743 2.971
C 0.988 -0.141 -0.302
N 3.929 1.098 -2.336
S -0.033 -1.779 1.545
H -4.864 -0.129 5.408
H 6.095 1.839 -3.372
H -0.770 -0.635 4.059
H -4.036 -0.404 2.112
O 3.310 0.123 0.160
C 4.100 1.543 -3.557
N 1.595 0.851 -2.791
H -5.970 -1.425 3.210
O -0.377 -2.577 0.408
H -4.900 -2.300 4.346
H 0.339 0.713 -0.499
C 2.080 2.194 -6.533
O 3.215 2.100 -5.660
H 5.427 2.257 -4.929
H -2.289 -2.739 3.038
H 1.860 -0.624 1.514
C 2.965 1.642 -4.429
C 2.413 0.241 -0.640
N 0.940 -0.548 1.090
H -1.810 -0.335 1.203
H 2.474 2.567 -7.471
C -3.748 -1.154 2.851
C -1.521 -0.952 2.058
H 1.625 1.216 -6.661
H 0.672 -0.944 -0.970
C 2.660 0.770 -2.025

Harmonic vibrations (cm^-1): 12, 13, 26, 43, 50, 71, 84, 104, 110, 137, 146, 172, 184, 202, 207, 219, 229, 234, 278, 292, 325, 332, 346, 358, 367, 411, 428, 456, 459, 477, 501, 527, 549, 549, 577, 578, 587, 597, 626, 660, 674, 714, 768, 793, 805, 811, 842, 873, 898, 931, 955, 961, 967, 1006, 1013, 1025, 1028, 1044, 1050, 1076, 1102, 1125, 1140, 1150, 1156, 1166, 1179, 1185, 1194, 1195, 1221, 1227, 1240, 1248, 1258, 1278, 1306, 1308, 1316, 1321, 1345, 1357, 1375, 1380, 1389, 1400, 1435, 1439, 1450, 1455, 1464, 1485, 1494, 1506, 1508, 1514, 1523, 1536, 1582, 1606, 1664, 1776, 2912, 3026, 3034, 3049, 3056, 3059, 3067, 3068, 3100, 3122, 3131, 3144, 3152, 3185, 3508, 3525, 3617, 3760
Zero-point energy: 207.7 kcal/mol
Entropy at 298.15 K (vibrations below 60 cm^-1 counted as 60): 663.7 J/(mol K)
Rotational constants (GHz): 0.542, 0.075, 0.071

COc1nnc(C(=O)CNS(=O)(=O)[C@@H]2CO[C@H]3NC[C@H]3C2)nc1N, C12H18N6O5S

42
COc1nnc(C(=O)CNS(=O)(=O)[C@@H]2CO[C@H]3NC[C@H]3C2)nc1N
N 2.933 -2.234 -1.887
C -4.824 2.025 1.332
H -2.280 2.371 2.082
H 4.229 -3.820 2.583
N -4.380 0.847 2.104
H -0.239 1.188 -2.513
O 4.920 -3.752 0.625
C 4.016 -2.916 0.104
C -2.097 2.703 -0.042
C -4.242 1.360 0.063
H -3.653 -0.709 0.812
N 2.479 -1.240 0.240
O -1.071 3.506 -2.296
H 5.141 -4.541 -1.562
C 1.323 -0.424 -1.676
H -2.900 1.433 -1.575
H -5.016 0.885 -0.536
H -3.947 0.976 3.007
O 1.121 -0.414 -2.867
C 5.147 -3.625 2.036
H -0.709 1.922 1.443
C -3.283 2.126 -0.826
C 2.315 -1.369 -1.057
N 3.378 -2.059 0.842
O 0.388 3.377 -0.282
C 0.599 0.512 -0.734
S -0.665 2.846 -1.095
H 5.904 -4.365 2.269
H 5.496 -2.623 2.270
H 4.321 -4.006 -3.006
O -2.151 0.546 1.124
N -0.328 1.310 -1.511
H -2.277 3.744 0.235
C 3.801 -3.028 -1.309
C -3.550 0.355 1.012
H -4.335 2.968 1.595
H 0.080 -0.078 0.022
H -5.902 2.174 1.345
H 1.335 1.131 -0.218
N 4.488 -3.937 -2.019
C -1.776 1.906 1.232
H -3.791 2.926 -1.362

Harmonic vibrations (cm^-1): 15, 16, 38, 40, 61, 65, 74, 90, 118, 138, 152, 162, 180, 197, 200, 202, 225, 235, 273, 285, 316, 340, 354, 359, 384, 424, 446, 455, 457, 475, 505, 513, 547, 552, 568, 577, 596, 616, 645, 658, 690, 715, 740, 764, 780, 799, 811, 850, 898, 900, 960, 963, 967, 993, 1014, 1019, 1028, 1045, 1051, 1062, 1096, 1109, 1119, 1125, 1152, 1158, 1168, 1171, 1185, 1196, 1222, 1226, 1250, 1258, 1273, 1294, 1305, 1309, 1321, 1324, 1340, 1356, 1368, 1374, 1386, 1392, 1407, 1421, 1434, 1455, 1464, 1486, 1489, 1494, 1508, 1520, 1535, 1539, 1583, 1606, 1664, 1774, 3022, 3038, 3056, 3059, 3066, 3067, 3090, 3099, 3100, 3111, 3114, 3124, 3152, 3185, 3527, 3565, 3618, 3761
Zero-point energy: 207.6 kcal/mol
Entropy at 298.15 K (vibrations below 60 cm^-1 counted as 60): 666.4 J/(mol K)
Rotational constants (GHz): 0.417, 0.097, 0.088

C/N=C(/C#N)C[Si](C)(C)C, C7H14N2Si

24
C/N=C(/C#N)C[Si](C)(C)C
C -2.026 1.751 -0.034
H -0.225 -1.497 -1.564
C 1.574 -1.242 1.930
H 2.955 1.032 -1.089
H -1.206 -1.919 1.387
N 2.580 -0.803 -0.107
H 1.095 1.468 -0.051
C -1.753 -0.978 1.329
H -0.552 0.048 -2.360
Si -1.017 0.186 0.077
N 1.425 -1.845 2.907
H -1.596 2.452 -0.751
H -3.046 1.530 -0.355
C -0.903 -0.642 -1.591
C 2.745 -0.015 -1.318
H 0.615 1.168 1.622
C 1.692 -0.428 0.729
H -2.085 2.251 0.933
H -1.883 -1.008 -1.898
H 3.577 -0.419 -1.884
H -2.787 -1.207 1.062
H 1.849 -0.053 -1.940
H -1.755 -0.539 2.327
C 0.726 0.708 0.638

Harmonic vibrations (cm^-1): 26, 68, 78, 105, 144, 154, 157, 174, 188, 197, 207, 216, 227, 274, 334, 406, 485, 554, 579, 646, 679, 681, 694, 715, 718, 782, 800, 832, 870, 877, 881, 1018, 1086, 1119, 1156, 1170, 1271, 1291, 1295, 1304, 1429, 1452, 1457, 1458, 1462, 1471, 1471, 1477, 1496, 1517, 1675, 2277, 3022, 3025, 3029, 3032, 3045, 3091, 3109, 3109, 3111, 3112, 3114, 3114, 3123, 3146
Zero-point energy: 123.3 kcal/mol
Entropy at 298.15 K (vibrations below 60 cm^-1 counted as 60): 490.1 J/(mol K)
Rotational constants (GHz): 1.358, 0.871, 0.648